Enthalpies of homolysis of CS(=O)(=O)C1CCCC(C(=O)O)N1, computed (isolated molecules, 298.15 K, some bonds left out, from a machine-learned potential, ±0.6 kcal/mol)

bond,radicals formed,enthalpy of homolysis (kcal/mol)
C-S,[CH3] (methyl radical) + O=C(O)C1CCCC([S](=O)=O)N1,65.1
C-S,C[S](=O)=O + O=C(O)C1CCC[CH]N1,65.7
C-C,CS(=O)(=O)C1CCC[CH]N1 + O=[C]O,84.6
C-H,CS(=O)(=O)[C]1CCCC(C(=O)O)N1 + [H] (hydrogen atom),89.8
N-H,CS(=O)(=O)C1CCCC(C(=O)O)[N]1 + [H] (hydrogen atom),99.0
C-H,CS(=O)(=O)C1C[CH]CC(C(=O)O)N1 + [H] (hydrogen atom),99.1
C-H,CS(=O)(=O)C1CC[CH]C(C(=O)O)N1 + [H] (hydrogen atom),100.7
C-H,[CH2]S(=O)(=O)C1CCCC(C(=O)O)N1 + [H] (hydrogen atom),104.5
C-O,CS(=O)(=O)C1CCCC([C]=O)N1 + [OH] (hydroxyl radical),108.9
O-H,CS(=O)(=O)C1CCCC(C([O])=O)N1 + [H] (hydrogen atom),109.5